# Geometry and vibrations, calculated (isolated molecules, Å, at the energy minimum)

## NC[C@@]1(O)C[C@H]2N(C(F)F)CN[C@]21CCO, C9H17F2N3O2

Harmonic vibrations (cm^-1): 61, 68, 96, 130, 165, 168, 190, 212, 234, 250, 270, 295, 314, 330, 366, 406, 411, 438, 455, 502, 544, 582, 589, 624, 677, 689, 743, 757, 819, 851, 860, 875, 916, 933, 938, 969, 977, 1010, 1016, 1020, 1044, 1051, 1080, 1087, 1106, 1113, 1132, 1143, 1151, 1168, 1214, 1219, 1241, 1250, 1271, 1280, 1292, 1306, 1325, 1356, 1363, 1376, 1390, 1401, 1410, 1417, 1440, 1449, 1469, 1474, 1488, 1493, 1508, 1526, 1542, 1632, 3014, 3020, 3025, 3031, 3085, 3087, 3094, 3097, 3099, 3126, 3133, 3150, 3363, 3493, 3503, 3587, 3623
Zero-point energy: 7.655 eV
Entropy at 298.15 K (vibrations below 60 cm^-1 counted as 60): 498.5 J/(mol K)
Rotational constants (GHz): 1.046, 0.342, 0.321

33
NC[C@@]1(O)C[C@H]2N(C(F)F)CN[C@]21CCO C9H17F2N3O2
N -0.3929 -2.5761 -0.8564
C 0.0760 -2.1168 0.4592
C -0.5562 -0.7881 0.8468
O -1.8895 -0.9444 1.2729
C 0.2044 0.0309 1.9095
C 0.2330 1.2586 0.9580
N 1.5051 1.6932 0.4057
C 2.4432 2.2371 1.2809
F 3.0572 1.3009 2.0881
F 3.4543 2.8004 0.5765
C 1.9420 0.6120 -0.4853
N 0.7195 0.1748 -1.1446
C -0.3799 0.3909 -0.1817
C -1.6254 0.9207 -0.8638
C -2.2288 -0.0015 -1.9175
O -2.7423 -1.2034 -1.3674
H 0.1822 -2.1309 -1.5620
H -0.2782 -3.5761 -0.9467
H 1.1650 -2.0303 0.4896
H -0.2229 -2.8413 1.2163
H -2.4329 -1.1267 0.4890
H -0.3723 0.1722 2.8195
H 1.1919 -0.3530 2.1570
H -0.3572 2.1119 1.2868
H 1.9952 2.9802 1.9362
H 2.3767 -0.2166 0.0807
H 2.6748 0.9699 -1.2027
H 0.5579 0.8008 -1.9253
H -2.3808 1.1270 -0.1054
H -1.3700 1.8767 -1.3340
H -1.4929 -0.2279 -2.6953
H -3.0627 0.5097 -2.3968
H -1.9936 -1.8346 -1.2879

## CO[C@@](O)([SiH3])CCC(=O)O, C5H12O4Si

Harmonic vibrations (cm^-1): 40, 62, 107, 130, 139, 188, 191, 219, 239, 272, 326, 352, 391, 489, 515, 554, 591, 616, 642, 650, 661, 680, 817, 894, 936, 943, 959, 967, 994, 1051, 1089, 1127, 1164, 1183, 1186, 1221, 1236, 1272, 1322, 1379, 1419, 1436, 1461, 1474, 1487, 1506, 1517, 1799, 2250, 2254, 2274, 3009, 3050, 3064, 3093, 3099, 3106, 3149, 3699, 3772
Zero-point energy: 4.694 eV
Entropy at 298.15 K (vibrations below 60 cm^-1 counted as 60): 453.8 J/(mol K)
Rotational constants (GHz): 2.041, 0.654, 0.574

22
CO[C@@](O)([SiH3])CCC(=O)O C5H12O4Si
C 1.4581 -2.1191 1.5677
O 0.5698 -1.0163 1.5819
C 0.1770 -0.5618 0.2992
O 1.2809 -0.0979 -0.4447
Si -0.6084 -1.9439 -0.7726
C -0.8173 0.5581 0.6162
C -1.1416 1.4857 -0.5462
C -0.1267 2.5757 -0.7467
O 0.9281 2.6869 -0.1692
O -0.5305 3.4623 -1.6713
H 0.9567 -3.0301 1.2275
H 1.7857 -2.2654 2.5923
H 2.3200 -1.9228 0.9311
H 1.5240 0.7761 -0.1081
H 0.4168 -2.8330 -1.3450
H -1.3674 -1.3155 -1.8724
H -1.5435 -2.7203 0.0663
H -1.7353 0.1049 0.9913
H -0.3920 1.1340 1.4406
H -2.1030 1.9767 -0.3937
H -1.2261 0.9489 -1.4920
H 0.1747 4.1168 -1.7523

## C=C[C@@H](OC(C)=N)S(C)(=O)=O, C6H11NO3S

Harmonic vibrations (cm^-1): 28, 56, 60, 93, 141, 156, 184, 201, 232, 272, 317, 330, 368, 443, 459, 516, 557, 572, 605, 654, 722, 848, 871, 931, 952, 956, 972, 986, 1018, 1030, 1059, 1072, 1087, 1151, 1179, 1268, 1315, 1331, 1348, 1374, 1382, 1427, 1449, 1456, 1466, 1483, 1491, 1690, 1736, 3058, 3066, 3069, 3133, 3161, 3162, 3172, 3184, 3191, 3257, 3549
Zero-point energy: 4.729 eV
Entropy at 298.15 K (vibrations below 60 cm^-1 counted as 60): 467.9 J/(mol K)
Rotational constants (GHz): 1.320, 0.792, 0.639

22
C=C[C@@H](OC(C)=N)S(C)(=O)=O C6H11NO3S
C -1.5933 1.6242 -1.2876
C -0.7257 1.8583 -0.3063
C -0.0641 0.7852 0.4914
O -0.4083 -0.5048 0.0388
C -0.8555 -1.3934 0.9760
C -0.9513 -2.7542 0.3675
N -1.1255 -1.0165 2.1496
S 1.7393 0.9100 0.4044
C 2.0903 0.7068 -1.3134
O 2.0770 2.2483 0.7935
O 2.2848 -0.2135 1.1056
H -1.8673 0.6172 -1.5652
H -2.0525 2.4430 -1.8208
H -0.4506 2.8661 -0.0248
H -0.2712 0.8881 1.5593
H -1.3870 -3.4579 1.0696
H 0.0445 -3.0924 0.0858
H -1.5600 -2.7155 -0.5339
H -1.4449 -1.7975 2.7094
H 1.6895 -0.2486 -1.6390
H 3.1749 0.7146 -1.3906
H 1.6569 1.5323 -1.8693